Reaction enthalpies from bond strengths, calculated (isolated molecules, 298.15 K, bond dissociation enthalpies in kcal/mol, from a machine-learned potential, ±0.5 kcal/mol)

CC#CCC(=O)SC + N -> CN + C#CCC(=O)SC: ΔH 14.4 kcal/mol
  broken: C-C in CC#CCC(=O)SC 125.1, N-H in N 107.2
  formed: C-N in CN 84.2, C-H in C#CCC(=O)SC 133.7

COCCCCO + Br -> COCC(Br)CCO + [H][H]: ΔH 13.0 kcal/mol
  broken: C-H in COCCCCO 98.6, Br-H in Br 87.2
  formed: C-Br in COCC(Br)CCO 68.7, H-H in [H][H] 104.1

C=CCC=CCS + Cl -> C=CCC=CCCl + S: ΔH 2.9 kcal/mol
  broken: C-S in C=CCC=CCS 60.6, Cl-H in Cl 103.0
  formed: C-Cl in C=CCC=CCCl 69.8, S-H in S 90.9